Electron affinities of radicals, calculated (isolated molecules, 298.15 K, ±2 kJ/mol)

radical: anion, electron affinity (kJ/mol)
CN(C)[C]1CNC1=O: CN(C)[C-]1CNC1=O, 104
C[C](N)C(=O)OCC(N)=O: C[C-](N)C(=O)OCC(N)=O, 148
[CH2]C(=O)NCCCCCC(=O)OC: [CH2-]C(=O)NCCCCCC(=O)OC, 158
CC(N)C(=O)O[CH]C(N)=O: CC(N)C(=O)O[CH-]C(N)=O, 162
CC(=O)[CH]C1C=CCCC1: CC(=O)[CH-]C1C=CCCC1, 177
COC(=O)CC(=O)[C](O)c1ccc(C)cc1: COC(=O)CC(=O)[C-](O)c1ccc(C)cc1, 183
[CH2]C(=O)CC1C=CCCC1: [CH2-]C(=O)CC1C=CCCC1, 192
COC(=O)[CH]CCCCNC(C)=O: COC(=O)[CH-]CCCCNC(C)=O, 219
COC(=O)CCCCC[N]C(C)=O: COC(=O)CCCCC[N-]C(C)=O, 274
CN(C)C1=CC(C#N)=N[N]1: CN(C)c1cc(C#N)n[n-]1, 276
CN(C)CC([O])=CC#N: CN(C)CC([O-])=CC#N, 283
[O]B(O)C=CC=C=O: O=C=CC=CB([O-])O, 309
COC(=O)[CH]C(=O)C(O)c1ccc(C)cc1: COC(=O)[CH-]C(=O)C(O)c1ccc(C)cc1, 313
CC(N)C(=O)OCC([NH])=O: CC(N)C(=O)OCC([NH-])=O, 324
O=S(=O)([N]C1CCN1)c1ncncn1: O=S(=O)([N-]C1CCN1)c1ncncn1, 347